A relaxed molecule: computed positions (Å); atoms in no particular order

atom  x (Å)   y (Å)   z (Å)
C1    4.321   -2.227  1.285
H2    -4.110  2.178   -0.891
H3    -2.364  3.509   0.315
C4    2.104   -1.307  1.507
C5    -1.036  -0.275  -1.818
H6    -3.594  1.645   1.482
H7    -0.812  2.786   0.737
C8    3.277   -1.778  2.085
H9    -3.274  -0.044  1.054
C10   3.014   -1.721  -0.678
H11   2.922   -1.677  -1.755
C12   4.180   -2.202  -0.100
N13   -0.104  0.111   0.146
H14   0.560   -1.700  -2.471
C15   1.956   -1.266  0.117
H16   0.100   0.532   1.033
H17   -1.724  -0.260  -2.645
C18   0.169   -1.022  -1.733
H19   5.232   -2.595  1.735
H20   -2.066  0.893   1.934
H21   3.369   -1.804  3.161
C22   0.735   -0.764  -0.503
H23   4.988   -2.544  -0.731
H24   1.287   -0.999  2.147
H25   -3.805  0.506   -1.375
C26   -3.341  1.481   -1.223
C27   -2.229  1.404   -0.183
H28   -2.957  1.832   -2.181
C29   -1.181  0.429   -0.642
H30   -1.183  3.142   -0.951
C31   -2.825  0.944   1.152
C32   -1.607  2.794   -0.010

Bonds of each atom but hydrogen, with their lengths:
C1: C8 1.390, C12 1.392, H19 1.081
C4: C8 1.390, C15 1.398, H24 1.083
C5: H17 1.076, C18 1.420, C29 1.378
C8: C1 1.390, C4 1.390, H21 1.080
C10: H11 1.082, C12 1.387, C15 1.399
C12: C1 1.392, C10 1.387, H23 1.081
N13: H16 1.003, C22 1.375, C29 1.372
C15: C4 1.398, C10 1.399, C22 1.459
C18: C5 1.420, H14 1.076, C22 1.378
C22: N13 1.375, C15 1.459, C18 1.378
C26: H2 1.090, H25 1.090, C27 1.524, H28 1.090
C27: C26 1.524, C29 1.503, C31 1.533, C32 1.533
C29: C5 1.378, N13 1.372, C27 1.503
C31: H6 1.092, H9 1.090, H20 1.091, C27 1.533
C32: H3 1.091, H7 1.091, C27 1.533, H30 1.089

Aromatic bonds: C1:C8, C1:C12, C4:C8, C4:C15, C5:C18, C5:C29, C10:C12, C10:C15, N13:C22, N13:C29, C18:C22

SMILES: CC(C)(C)c1ccc(-c2ccccc2)[nH]1

Atoms in the order of the SMILES: C31, C27, C32, C26, C29, C5, C18, C22, C15, C10, C12, C1, C8, C4, N13